**Conformers, calculated (isolated molecules, atoms numbered as in the SMILES, hydrogens last, from a machine-learned potential, ±0.1 kcal/mol)**

Oc1c[nH]c(S)n1:

conformer: shape | ΔE (kcal/mol)
1: H8-O1-C2-C3 178°; N4-C5-S6-H11 106° | 0.00
2: H8-O1-C2-C3 -179°; N4-C5-S6-H11 174° | 0.48
3: H8-O1-C2-C3 1°; N4-C5-S6-H11 -113° | 3.71
4: H8-O1-C2-C3 -1°; N4-C5-S6-H11 -179° | 3.82

Oc1nc(C(F)(F)F)c[nH]1:

1: H11-O1-C2-N3 0°; N3-C4-C5-F6 -179° | 0.00
2: H11-O1-C2-N3 179°; N3-C4-C5-F6 179° | 6.76